# Bonds broken and formed (computed, gas phase, 298.15 K, bond dissociation enthalpies in kJ/mol, from a machine-learned potential, ±2 kJ/mol)

CSc1cc(C(F)(F)F)cc(-c2ccccc2)n1 + O -> Oc1ccccc1 + CSc1cc(C(F)(F)F)ccn1
Broken: C-C in CSc1cc(C(F)(F)F)cc(-c2ccccc2)n1 483.6, O-H in O 496.4
Formed: C-O in Oc1ccccc1 465.9, C-H in CSc1cc(C(F)(F)F)ccn1 453.2
ΔH = 980.0 - 919.1 = 60.9 kJ/mol

[O-][N+]#CCO + N -> NCO + C#[N+][O-]
Broken: C-C in [O-][N+]#CCO 376.7, N-H in N 448.6
Formed: C-N in NCO 368.7, C-H in C#[N+][O-] 438.1
ΔH = 825.3 - 806.8 = 18.5 kJ/mol